Electron affinities of radicals (computed, isolated molecules, 298.15 K, ±2 kJ/mol):

{"radical": "CC(=O)[C](N)C(=O)NCCl", "anion": "CC(=O)[C-](N)C(=O)NCCl", "electron_affinity_kj_per_mol": 213}
{"radical": "[CH2]C(=O)C(N)C(=O)NCCl", "anion": "[CH2-]C(=O)C(N)C(=O)NCCl", "electron_affinity_kj_per_mol": 233}
{"radical": "CC(=O)C(N)C(=O)[N]CCl", "anion": "CC(=O)C(N)C(=O)[N-]CCl", "electron_affinity_kj_per_mol": 370}